Conformers, calculated (isolated molecules, atoms numbered as in the SMILES, hydrogens last, from a machine-learned potential, ±0.4 kJ/mol)

C[C@H](CC=O)C(F)(F)F

| conformer | shape | relative energy (kJ/mol) |
| --- | --- | --- |
| 1 | C1-C2-C3-C4 74°; C2-C3-C4-O5 6°; C1-C2-C6-F7 64° | 0.00 |
| 2 | C1-C2-C3-C4 150°; C2-C3-C4-O5 -14°; C1-C2-C6-F7 176° | 6.34 |
| 3 | C1-C2-C3-C4 69°; C2-C3-C4-O5 -121°; C1-C2-C6-F7 64° | 6.61 |
| 4 | C1-C2-C3-C4 168°; C2-C3-C4-O5 145°; C1-C2-C6-F7 -59° | 9.41 |
| 5 | C1-C2-C3-C4 -58°; C2-C3-C4-O5 99°; C1-C2-C6-F7 59° | 11.09 |

C[C@H](CC=O)C(N)=O

| conformer | shape | relative energy (kJ/mol) |
| --- | --- | --- |
| 1 | C1-C2-C3-C4 162°; C2-C3-C4-O5 -3°; C1-C2-C6-N7 -145°; C2-C6-N7-H16 -171°; hydrogen bond N7-H···O5 2.21 Å | 0.00 |
| 2 | C1-C2-C3-C4 71°; C2-C3-C4-O5 6°; C1-C2-C6-N7 -93°; C2-C6-N7-H16 174° | 7.57 |
| 3 | C1-C2-C3-C4 -57°; C2-C3-C4-O5 -6°; C1-C2-C6-N7 46°; C2-C6-N7-H16 20°; hydrogen bond N7-H···O5 2.08 Å | 9.71 |

C[C@H](CC=O)C1CCC1

| conformer | shape | relative energy (kJ/mol) |
| --- | --- | --- |
| 1 | C1-C2-C3-C4 70°; C2-C3-C4-O5 7°; C1-C2-C6-C7 -170° | 0.00 |
| 2 | C1-C2-C3-C4 169°; C2-C3-C4-O5 126°; C1-C2-C6-C7 -169° | 2.59 |
| 3 | C1-C2-C3-C4 -63°; C2-C3-C4-O5 -1°; C1-C2-C6-C7 -172° | 4.69 |
| 4 | C1-C2-C3-C4 72°; C2-C3-C4-O5 7°; C1-C2-C6-C7 -167° | 5.31 |
| 5 | C1-C2-C3-C4 73°; C2-C3-C4-O5 6°; C1-C2-C6-C7 73° | 6.98 |

C[C@H](CC=O)[C@H]1CO1

| conformer | shape | relative energy (kJ/mol) |
| --- | --- | --- |
| 1 | C1-C2-C3-C4 166°; C2-C3-C4-O5 -8°; C1-C2-C6-C7 -139° | 0.00 |
| 2 | C1-C2-C3-C4 167°; C2-C3-C4-O5 -5°; C1-C2-C6-C7 -14° | 0.74 |
| 3 | C1-C2-C3-C4 75°; C2-C3-C4-O5 4°; C1-C2-C6-C7 95° | 0.87 |
| 4 | C1-C2-C3-C4 71°; C2-C3-C4-O5 8°; C1-C2-C6-C7 -15° | 1.84 |
| 5 | C1-C2-C3-C4 179°; C2-C3-C4-O5 137°; C1-C2-C6-C7 102° | 2.69 |